**Calculated bond strengths (gas phase, 298.15 K, ±0.4 kcal/mol)**

COCB(O)O:

bond: radicals formed, bond dissociation enthalpy (kcal/mol)
C-O: C[O] + [CH2]B(O)O, 81.2
C-O: [CH3] + [O]CB(O)O, 81.8
C-H: CO[CH]B(O)O + [H], 88.0
C-H: [CH2]OCB(O)O + [H], 96.5
C-B: [CH2]OC + O[B]O, 100.4
O-H: COCB([O])O + [H], 115.7
B-O: COC[B]O + [OH], 152.9

COCC#N:

C-O: C[O] + [CH2]C#N, 75.2
C-O: [CH3] + N#CC[O], 86.4
C-H: CO[CH]C#N + [H], 86.6
C-H: [CH2]OCC#N + [H], 98.0
C-C: [CH2]OC + [C]#N, 113.7

COCC(=O)O:

C-O: C[O] + [CH2]C(=O)O, 79.1
C-O: [CH3] + [O]CC(=O)O, 84.7
C-C: [CH2]OC + O=[C]O, 86.8
C-H: CO[CH]C(=O)O + [H], 87.4
C-H: [CH2]OCC(=O)O + [H], 97.4
C-O: COC[C]=O + [OH], 108.2
O-H: COCC([O])=O + [H], 110.5

COCC(C)C:

C-O: [CH3] + CC(C)C[O], 83.4
C-C: [CH2]OC + C[CH]C, 85.3
C-O: C[O] + [CH2]C(C)C, 86.3
C-C: C[CH]COC + [CH3], 89.5
C-H: CO[CH]C(C)C + [H], 95.4
C-H: [CH2]OCC(C)C + [H], 96.1
C-H: COC[C](C)C + [H], 97.9
C-H: [CH2]C(C)COC + [H], 101.7

COCC=O:

C-O: C[O] + [CH2]C=O, 76.6
C-C: [CH2]OC + [CH]=O, 78.3
C-H: CO[CH]C=O + [H], 82.9
C-O: [CH3] + [O]CC=O, 84.0
C-H: COC[C]=O + [H], 88.8
C-H: [CH2]OCC=O + [H], 96.6

COCCN:

C-C: [CH2]OC + [CH2]N, 80.2
C-O: [CH3] + NCC[O], 83.9
C-O: C[O] + [CH2]CN, 86.9
C-N: [CH2]COC + [NH2], 87.1
C-H: COC[CH]N + [H], 92.1
C-H: CO[CH]CN + [H], 95.5
C-H: [CH2]OCCN + [H], 96.3
N-H: COCC[NH] + [H], 100.6

COCCOCOC:

C-O: COCCOC[O] + [CH3], 83.5
C-O: [CH3] + COCOCC[O], 83.7
C-C: [CH2]OC + [CH2]OCOC, 83.7
C-O: [CH2]COC + COC[O], 85.2
C-O: C[O] + [CH2]COCOC, 85.6
C-O: COCC[O] + [CH2]OC, 88.6
C-O: [CH2]OCCOC + C[O], 89.1
C-H: CO[CH]COCOC + [H], 95.0
C-H: COC[CH]OCOC + [H], 95.6
C-H: [CH2]OCCOCOC + [H], 96.2
C-H: [CH2]OCOCCOC + [H], 97.3
C-H: CO[CH]OCCOC + [H], 97.8

COCCOCS:

C-S: [CH2]OCCOC + [SH], 72.4
C-O: COCC[O] + [CH2]S, 79.7
C-C: [CH2]OC + [CH2]OCS, 83.5
C-O: [CH3] + [O]CCOCS, 83.6
C-O: C[O] + [CH2]COCS, 85.3
C-O: [CH2]COC + [O]CS, 85.5
S-H: COCCOC[S] + [H], 87.0
C-H: CO[CH]COCS + [H], 93.9
C-H: COCCO[CH]S + [H], 94.1
C-H: COC[CH]OCS + [H], 95.9
C-H: [CH2]OCCOCS + [H], 96.1